**Reaction energies (computed, gas phase, 298.15 K, from a machine-learned potential, ±0.03 eV)**

| reaction | type | ΔH (eV) |
| --- | --- | --- |
| C#Cc1nc(C(C)(C)C)sc1[N+](=O)[O-] + water, O -> C#Cc1csc(C(C)(C)C)n1 + nitric acid, O[N+](=O)[O-] | reverse of the nitration of the aromatic ring with nitric acid | 0.963 |
| C#Cc1csc(C(C)(C)CCl)n1 + hydrogen chloride, Cl -> C#Cc1csc(C(C)(C)C)n1 + chlorine, ClCl | reverse of the chlorination of a saturated carbon | 1.255 |
| C#Cc1csc(C)n1 + isobutane, CC(C)C -> C#Cc1csc(C(C)(C)C)n1 + methane, C | reverse of the exchange of groups with methane | -0.211 |
| acetylene, C#C + Cc1csc(C(C)(C)C)n1 -> C#Cc1csc(C(C)(C)C)n1 + methane, C | reverse of the exchange of groups with methane | -0.205 |
| C#Cc1nc(C(F)(F)F)sc1[N+](=O)[O-] + water, O -> C#Cc1csc(C(F)(F)F)n1 + nitric acid, O[N+](=O)[O-] | reverse of the nitration of the aromatic ring with nitric acid | 0.846 |
| C#Cc1nc(C(F)(F)F)sc1Cl + hydrogen chloride, Cl -> C#Cc1csc(C(F)(F)F)n1 + chlorine, ClCl | reverse of the chlorination of the aromatic ring | 0.999 |
| C=Cc1csc(C(F)(F)F)n1 -> C#Cc1csc(C(F)(F)F)n1 + hydrogen, [H][H] | reverse of the hydrogenation of the C#C bond to C=C | 1.915 |
| acetylene, C#C + Cc1csc(C(F)(F)F)n1 -> C#Cc1csc(C(F)(F)F)n1 + methane, C | reverse of the exchange of groups with methane | -0.196 |